Relaxed molecules, calculated positions (Å). Atoms in the order of the SMILES, hydrogens last

34
C15H17NS
C 3.830 3.711 -2.387
C 3.053 2.746 -1.537
C 3.023 1.384 -1.846
C 2.304 0.485 -1.075
C 1.566 0.913 0.036
C 0.761 0.012 0.862
C 0.322 -1.192 0.451
N -0.369 -2.122 1.207
C -0.770 -1.725 2.538
C -1.353 -2.914 0.484
C -2.664 -2.217 0.255
C -3.879 -2.538 0.792
C -4.917 -1.650 0.399
C -4.465 -0.665 -0.429
S -2.785 -0.809 -0.729
C 1.612 2.275 0.353
C 2.339 3.172 -0.420
H 4.845 3.353 -2.560
H 3.892 4.689 -1.912
H 3.360 3.842 -3.362
H 3.588 1.021 -2.695
H 2.337 -0.567 -1.325
H 0.490 0.377 1.843
H 0.525 -1.527 -0.560
H -1.481 -0.890 2.531
H 0.110 -1.428 3.105
H -1.237 -2.574 3.033
H -1.555 -3.822 1.054
H -0.902 -3.212 -0.463
H -4.020 -3.387 1.446
H -5.945 -1.735 0.717
H -5.025 0.141 -0.874
H 1.060 2.632 1.213
H 2.352 4.220 -0.149

Bonds of each atom but hydrogen, with their lengths:
C1: C2 1.502, H18 1.090, H19 1.089, H20 1.090
C2: C1 1.502, C3 1.397, C17 1.392
C3: C2 1.397, C4 1.385, H21 1.082
C4: C3 1.385, C5 1.401, H22 1.082
C5: C4 1.401, C6 1.464, C16 1.399
C6: C5 1.464, C7 1.346, H23 1.081
C7: C6 1.346, N8 1.383, H24 1.084
N8: C7 1.383, C9 1.446, C10 1.455
C9: N8 1.446, H25 1.097, H26 1.088, H27 1.088
C10: N8 1.455, C11 1.502, H28 1.091, H29 1.090
C11: C10 1.502, C12 1.367, S15 1.722
C12: C11 1.367, C13 1.421, H30 1.081
C13: C12 1.421, C14 1.364, H31 1.079
C14: C13 1.364, S15 1.713, H32 1.078
S15: C11 1.722, C14 1.713
C16: C5 1.399, C17 1.389, H33 1.082
C17: C2 1.392, C16 1.389, H34 1.083

Double bond: C6=C7
Aromatic bonds: C2:C3, C2:C17, C3:C4, C4:C5, C5:C16, C11:C12, C11:S15, C12:C13, C13:C14, C14:S15, C16:C17

C6=C7 E: C5 and N8 on opposite sides

SMILES: Cc1ccc(/C=C/N(C)Cc2cccs2)cc1


10
C2H4BrNOS
O -0.265 -2.508 0.240
N 0.041 -1.375 -0.493
C -0.264 -0.287 0.083
Br -1.078 -0.202 1.787
C 0.019 1.012 -0.591
S 1.342 1.964 0.206
H 0.039 -3.214 -0.335
H -0.885 1.615 -0.645
H 0.369 0.801 -1.599
H 0.681 2.195 1.346

Bonds of each atom but hydrogen, with their lengths:
O1: N2 1.384, H7 0.960
N2: O1 1.384, C3 1.268
C3: N2 1.268, Br4 1.890, C5 1.491
Br4: C3 1.890
C5: C3 1.491, S6 1.814, H8 1.088, H9 1.088
S6: C5 1.814, H10 1.338

Double bond: N2=C3

N2=C3 Z: O1 and Br4 on the same side

SMILES: O/N=C(\Br)CS


22
C7H12N2O
C -1.353 -1.643 0.958
C -1.315 -1.061 -0.449
C -1.497 -2.157 -1.490
C -0.008 -0.318 -0.693
C 0.165 0.929 0.146
O -0.769 1.509 0.649
C 1.592 1.415 0.306
C 1.641 2.752 0.971
N 2.764 3.390 1.041
N 3.768 3.933 1.083
H -0.538 -2.357 1.096
H -2.290 -2.172 1.130
H -1.264 -0.865 1.713
H -2.128 -0.339 -0.546
H -2.440 -2.681 -1.339
H -1.492 -1.753 -2.503
H -0.694 -2.893 -1.418
H 0.849 -0.980 -0.536
H 0.054 0.010 -1.737
H 2.062 1.425 -0.681
H 2.117 0.641 0.880
H 0.780 3.213 1.421

Bonds of each atom but hydrogen, with their lengths:
C1: C2 1.523, H11 1.092, H12 1.090, H13 1.088
C2: C1 1.523, C3 1.523, C4 1.523, H14 1.092
C3: C2 1.523, H15 1.089, H16 1.091, H17 1.092
C4: C2 1.523, C5 1.513, H18 1.094, H19 1.096
C5: C4 1.513, O6 1.209, C7 1.516
O6: C5 1.209
C7: C5 1.516, C8 1.494, H20 1.093, H21 1.097
C8: C7 1.494, N9 1.293, H22 1.075
N9: C8 1.293, N10 1.142
N10: N9 1.142

Double bonds: C5=O6, C8=N9, N9=N10

SMILES: CC(C)CC(=O)CC=[N+]=[N-]